Isomers, calculated (gas phase, 298.15 K, ±0.2 kcal/mol)

C12H20S

isomer,relative enthalpy (kcal/mol)
C1C[C@H]2CC[C@@H]3CCSC[C@H]3[C@@H]2C1,0.0
C1C[C@H]2CC[C@H]3CCSC[C@@H]3[C@H]2C1,1.3
C1C[C@H]2CC[C@H]3CCSC[C@H]3[C@H]2C1,6.4
C1C[C@H]2CC[C@H]3CCSC[C@H]3[C@@H]2C1,7.6

C14H22N4O2S

isomer,relative enthalpy (kcal/mol)
CN[C@]1(S(=O)(=O)[C@@H]2CCCc3nccnc32)CCCCN1,0.0
CN[C@]1(S(=O)(=O)[C@H]2CCCc3nccnc32)CCCCN1,2.4

C6H10N2O3

isomer,relative enthalpy (kcal/mol)
CC(=O)CN(C)/C=C/[N+](=O)[O-],0.0
CC(=O)CN(C)/C=C\[N+](=O)[O-],4.3